Computed reaction enthalpies from bond strengths (isolated molecules, 298.15 K, bond dissociation enthalpies in kJ/mol, machine-learned potential, ±2 kJ/mol):

CCc1ccccc1N + chlorine (ClCl) → Nc1ccccc1Cl + chloroethane (CCCl); broken C-C in CCc1ccccc1N 428.8, Cl-Cl in chlorine (ClCl) 242.0; formed C-Cl in Nc1ccccc1Cl 412.5, C-Cl in chloroethane (CCCl) 354.2; ΔH 670.8 - 766.7 = -95.9 kJ/mol